# Heats of reaction, calculated (isolated molecules, 298.15 K, ±3 kJ/mol)

{"reaction": "O=C(CC1CC1)OCO = O=COC(=O)CC1CC1 + [H][H]", "type": "loss of hydrogen from the alcohol", "delta_h_kj_per_mol": 61, "gibbs_energy_of_reaction_kj_per_mol": 21}
{"reaction": "NS(=O)(=O)C1CSCO1 + OO = NS(=O)(=O)C1CS(=O)CO1 + O", "type": "oxidation of the sulfur atom with hydrogen peroxide", "delta_h_kj_per_mol": -214, "gibbs_energy_of_reaction_kj_per_mol": -205}
{"reaction": "C1CC2OCOC2O1 + ClCl = ClC12CCOC1OCO2 + Cl", "type": "chlorination of a saturated carbon", "delta_h_kj_per_mol": -136, "gibbs_energy_of_reaction_kj_per_mol": -133}
{"reaction": "CCCC=CCC(=O)O + ClCl = CC(Cl)CC=CCC(=O)O + Cl", "type": "chlorination of a saturated carbon", "delta_h_kj_per_mol": -134, "gibbs_energy_of_reaction_kj_per_mol": -130}
{"reaction": "C=COC(C=C)P(C)C + C = C=CC + C=COCP(C)C", "type": "exchange of groups with methane", "delta_h_kj_per_mol": 19, "gibbs_energy_of_reaction_kj_per_mol": 9}
{"reaction": "CCCOC(=O)C(N)S(C)(=O)=O + C = CCCOC(C)=O + CS(=O)(=O)CN", "type": "exchange of groups with methane", "delta_h_kj_per_mol": 11, "gibbs_energy_of_reaction_kj_per_mol": -6}
{"reaction": "OCC1CS1 + ClCl = OC(Cl)C1CS1 + Cl", "type": "chlorination of a saturated carbon", "delta_h_kj_per_mol": -141, "gibbs_energy_of_reaction_kj_per_mol": -138}
{"reaction": "C#CCOC(=O)C(N)S(C)(=O)=O + C = C#CCOC(C)=O + CS(=O)(=O)CN", "type": "exchange of groups with methane", "delta_h_kj_per_mol": 5, "gibbs_energy_of_reaction_kj_per_mol": -10}
{"reaction": "O=C(O)COB(O)O + CO = COC(=O)COB(O)O + O", "type": "esterification with methanol", "delta_h_kj_per_mol": -17, "gibbs_energy_of_reaction_kj_per_mol": -12}
{"reaction": "COCCc1cccc(NC(C)=O)c1 + ClCl = COC(Cl)Cc1cccc(NC(C)=O)c1 + Cl", "type": "chlorination of a saturated carbon", "delta_h_kj_per_mol": -146, "gibbs_energy_of_reaction_kj_per_mol": -142}
{"reaction": "NCc1ccc2ccc(F)cc2n1 + C = CN + Cc1ccc2ccc(F)cc2n1", "type": "exchange of groups with methane", "delta_h_kj_per_mol": 18, "gibbs_energy_of_reaction_kj_per_mol": 10}
{"reaction": "N#CCC(=O)c1cccc(O)c1 + C#N = N#CCC(O)(C#N)c1cccc(O)c1", "type": "addition of hydrogen cyanide to the carbonyl group", "delta_h_kj_per_mol": -35, "gibbs_energy_of_reaction_kj_per_mol": 13}